Relaxed molecules, computed positions (Å). Atoms in the order of the SMILES, hydrogens last

N1: at (0.882, -3.118, 2.564)
C2: at (0.578, -3.034, 1.451)
C3: at (0.184, -2.911, 0.025)
O4: at (-0.183, -3.894, -0.574)
C5: at (0.266, -1.568, -0.554)
C6: at (0.668, -0.510, 0.157)
C7: at (0.740, 0.876, -0.389)
O8: at (0.373, 0.880, -1.743)
C9: at (-0.161, 1.794, 0.420)
C10: at (-1.565, 1.958, 0.067)
O11: at (-0.586, 2.953, -0.291)
H12: at (-0.020, -1.481, -1.592)
H13: at (0.958, -0.630, 1.196)
H14: at (1.770, 1.238, -0.269)
H15: at (0.180, 1.798, -1.965)
H16: at (0.152, 1.976, 1.442)
H17: at (-2.268, 2.275, 0.823)
H18: at (-1.963, 1.399, -0.769)

Bonds of each atom but hydrogen, with their lengths:
N1: C2 1.157
C2: N1 1.157, C3 1.485
C3: C2 1.485, O4 1.208, C5 1.465
O4: C3 1.208
C5: C3 1.465, C6 1.337, H12 1.080
C6: C5 1.337, C7 1.491, H13 1.085
C7: C6 1.491, O8 1.403, C9 1.520, H14 1.098
O8: C7 1.403, H15 0.964
C9: C7 1.520, C10 1.457, O11 1.425, H16 1.084
C10: C9 1.457, O11 1.441, H17 1.080, H18 1.082
O11: C9 1.425, C10 1.441

Double bonds: C3=O4, C5=C6
Triple bond: N1#C2

SMILES: N#CC(=O)/C=C/[C@@H](O)[C@@H]1CO1

N1: at (1.124, 1.211, -0.433)
C2: at (-0.216, 0.844, -0.022)
O3: at (-0.745, 1.932, 0.680)
O4: at (-0.943, 0.553, -1.188)
C5: at (-0.348, -0.376, 0.876)
Si6: at (-0.047, -2.001, -0.013)
H7: at (1.557, 0.450, -0.939)
H8: at (1.691, 1.414, 0.380)
H9: at (-0.480, 2.726, 0.204)
H10: at (-0.738, 1.242, -1.830)
H11: at (0.339, -0.268, 1.716)
H12: at (-1.358, -0.383, 1.291)
H13: at (-1.197, -2.398, -0.840)
H14: at (0.205, -3.056, 0.990)
H15: at (1.155, -1.894, -0.870)

Bonds of each atom but hydrogen, with their lengths:
N1: C2 1.449, H7 1.011, H8 1.012
C2: N1 1.449, O3 1.399, O4 1.405, C5 1.521
O3: C2 1.399, H9 0.963
O4: C2 1.405, H10 0.964
C5: C2 1.521, Si6 1.877, H11 1.091, H12 1.092
Si6: C5 1.877, H13 1.471, H14 1.477, H15 1.480

SMILES: NC(O)(O)C[SiH3]

C1: at (-0.981, -0.202, 3.981)
O2: at (-1.031, -0.133, 2.577)
C3: at (-0.236, -1.136, 1.982)
C4: at (-0.328, -1.010, 0.469)
C5: at (0.294, -2.215, -0.179)
C6: at (1.428, -2.182, -0.885)
C7: at (2.223, -0.930, -1.107)
C8: at (1.805, 0.177, -0.147)
C9: at (0.284, 0.299, -0.046)
C10: at (-0.335, 0.696, -1.372)
C11: at (0.031, 2.072, -1.975)
C12: at (-1.438, 2.214, -2.430)
C13: at (-1.817, 1.140, -1.386)
H14: at (-1.614, 0.590, 4.371)
H15: at (0.041, -0.058, 4.348)
H16: at (-1.346, -1.167, 4.344)
H17: at (-0.587, -2.127, 2.298)
H18: at (0.806, -1.037, 2.313)
H19: at (-1.397, -1.006, 0.233)
H20: at (-0.222, -3.160, -0.053)
H21: at (1.795, -3.097, -1.335)
H22: at (2.096, -0.604, -2.145)
H23: at (3.286, -1.147, -0.993)
H24: at (2.232, 1.131, -0.461)
H25: at (2.215, -0.038, 0.843)
H26: at (0.041, 1.087, 0.673)
H27: at (-0.184, -0.089, -2.118)
H28: at (0.268, 2.783, -1.181)
H29: at (0.810, 2.114, -2.734)
H30: at (-1.905, 3.192, -2.346)
H31: at (-1.574, 1.842, -3.445)
H32: at (-2.088, 1.591, -0.430)
H33: at (-2.572, 0.407, -1.660)

Bonds of each atom but hydrogen, with their lengths:
C1: O2 1.407, H14 1.086, H15 1.095, H16 1.094
O2: C1 1.407, C3 1.411
C3: O2 1.411, C4 1.521, H17 1.098, H18 1.098
C4: C3 1.521, C5 1.503, C9 1.534, H19 1.095
C5: C4 1.503, C6 1.336, H20 1.084
C6: C5 1.336, C7 1.500, H21 1.084
C7: C6 1.500, C8 1.524, H22 1.095, H23 1.091
C8: C7 1.524, C9 1.529, H24 1.091, H25 1.093
C9: C4 1.534, C8 1.529, C10 1.516, H26 1.094
C10: C9 1.516, C11 1.546, C13 1.547, H27 1.093
C11: C10 1.546, C12 1.544, H28 1.092, H29 1.088
C12: C11 1.544, C13 1.545, H30 1.087, H31 1.090
C13: C10 1.547, C12 1.545, H32 1.091, H33 1.087

Double bond: C5=C6

SMILES: COC[C@@H]1C=CCC[C@H]1C1CCC1

C1: at (-0.970, 1.914, 1.034)
C2: at (-1.179, 0.726, 0.463)
C3: at (-2.283, 0.518, -0.535)
C4: at (-0.295, -0.453, 0.790)
C5: at (-1.109, -1.673, 1.218)
N6: at (-0.221, -2.718, 1.719)
C7: at (0.621, -0.810, -0.384)
C8: at (1.643, 0.265, -0.626)
O9: at (2.294, 0.805, 0.232)
O10: at (1.766, 0.556, -1.933)
C11: at (2.746, 1.559, -2.223)
H12: at (-1.590, 2.768, 0.795)
H13: at (-0.165, 2.060, 1.743)
H14: at (-3.004, -0.219, -0.179)
H15: at (-1.895, 0.152, -1.487)
H16: at (-2.813, 1.450, -0.721)
H17: at (0.348, -0.167, 1.625)
H18: at (-1.646, -2.079, 0.359)
H19: at (-1.861, -1.350, 1.948)
H20: at (0.196, -2.429, 2.595)
H21: at (-0.738, -3.565, 1.908)
H22: at (0.054, -0.991, -1.295)
H23: at (1.157, -1.727, -0.135)
H24: at (2.745, 1.665, -3.301)
H25: at (3.724, 1.246, -1.866)
H26: at (2.478, 2.496, -1.743)

Bonds of each atom but hydrogen, with their lengths:
C1: C2 1.335, H12 1.082, H13 1.083
C2: C1 1.335, C3 1.503, C4 1.509
C3: C2 1.503, H14 1.091, H15 1.091, H16 1.088
C4: C2 1.509, C5 1.528, C7 1.531, H17 1.092
C5: C4 1.528, N6 1.460, H18 1.091, H19 1.097
N6: C5 1.460, H20 1.012, H21 1.010
C7: C4 1.531, C8 1.503, H22 1.088, H23 1.091
C8: C7 1.503, O9 1.205, O10 1.345
O9: C8 1.205
O10: C8 1.345, C11 1.432
C11: O10 1.432, H24 1.083, H25 1.087, H26 1.086

Double bonds: C1=C2, C8=O9

SMILES: C=C(C)[C@@H](CN)CC(=O)OC